# Conformers of CC(C)(C)[C@H]1CNN[C@H](S[C@H]2CO[C@@H]2C#N)C[C@H]1CO (computed, isolated molecules, atoms numbered as in the SMILES, hydrogens last, machine-learned potential, ±0.4 kJ/mol)

conformer: shape | energy above the lowest (kJ/mol)
1: C1-C2-C5-C6 -78°; N8-C9-S10-C11 59°; C9-S10-C11-C12 -76°; C17-C18-C19-O20 45°; C18-C19-O20-H45 45° | 0.00
2: C1-C2-C5-C6 76°; N8-C9-S10-C11 -55°; C9-S10-C11-C12 174°; C17-C18-C19-O20 -51°; C18-C19-O20-H45 -176° | 0.90
3: C1-C2-C5-C6 -168°; N8-C9-S10-C11 174°; C9-S10-C11-C12 92°; C17-C18-C19-O20 -49°; C18-C19-O20-H45 -176° | 8.12
4: C1-C2-C5-C6 68°; N8-C9-S10-C11 67°; C9-S10-C11-C12 83°; C17-C18-C19-O20 -132°; C18-C19-O20-H45 -179° | 10.04
5: C1-C2-C5-C6 45°; N8-C9-S10-C11 -46°; C9-S10-C11-C12 -178°; C17-C18-C19-O20 -67°; C18-C19-O20-H45 82° | 11.15